# Calculated conformers of NC(=O)c1ccc(Cc2ccccc2)nn1 (isolated molecules, atoms numbered as in the SMILES, hydrogens last, from a machine-learned potential, ±0.4 kJ/mol)

conformer,shape,energy above the lowest (kJ/mol)
1,H17-N1-C2-O3 -179°; N1-C2-C4-C5 179°; C6-C7-C8-C9 68°; C7-C8-C9-C10 69°,0.0
2,H17-N1-C2-O3 -1°; N1-C2-C4-C5 179°; C6-C7-C8-C9 78°; C7-C8-C9-C10 64°,0.0
3,H17-N1-C2-O3 -180°; N1-C2-C4-C5 -180°; C6-C7-C8-C9 54°; C7-C8-C9-C10 -115°,0.1
4,H17-N1-C2-O3 179°; N1-C2-C4-C5 -179°; C6-C7-C8-C9 -47°; C7-C8-C9-C10 -65°,0.2